Calculated conformers (isolated molecules, atoms numbered as in the SMILES, hydrogens last, ±0.4 kJ/mol):

C=C[C@H](OC/C=C\SC)C(=O)OC

{"conformer": "1", "shape": "C1-C2-C3-O4 -131°; C2-C3-O4-C5 -175°; C3-O4-C5-C6 -56°; O4-C5-C6-C7 121°; C6-C7-S8-C9 -138°", "delta_e_kj_per_mol": 0.00}
{"conformer": "2", "shape": "C1-C2-C3-O4 -133°; C2-C3-O4-C5 161°; C3-O4-C5-C6 71°; O4-C5-C6-C7 -112°; C6-C7-S8-C9 144°", "delta_e_kj_per_mol": 1.31}
{"conformer": "3", "shape": "C1-C2-C3-O4 -133°; C2-C3-O4-C5 157°; C3-O4-C5-C6 66°; O4-C5-C6-C7 -113°; C6-C7-S8-C9 143°", "delta_e_kj_per_mol": 3.43}
{"conformer": "4", "shape": "C1-C2-C3-O4 1°; C2-C3-O4-C5 166°; C3-O4-C5-C6 176°; O4-C5-C6-C7 140°; C6-C7-S8-C9 -152°", "delta_e_kj_per_mol": 3.59}
{"conformer": "5", "shape": "C1-C2-C3-O4 -133°; C2-C3-O4-C5 172°; C3-O4-C5-C6 177°; O4-C5-C6-C7 140°; C6-C7-S8-C9 -155°", "delta_e_kj_per_mol": 6.43}

C=C[C@H](OC/C=C\SC)C(C)(C)C

{"conformer": "1", "shape": "C1-C2-C3-O4 -116°; C2-C3-O4-C5 80°; C3-O4-C5-C6 76°; O4-C5-C6-C7 -125°; C6-C7-S8-C9 157°", "delta_e_kj_per_mol": 0.00}
{"conformer": "2", "shape": "C1-C2-C3-O4 -117°; C2-C3-O4-C5 81°; C3-O4-C5-C6 76°; O4-C5-C6-C7 -122°; C6-C7-S8-C9 173°", "delta_e_kj_per_mol": 0.20}
{"conformer": "3", "shape": "C1-C2-C3-O4 -123°; C2-C3-O4-C5 72°; C3-O4-C5-C6 -179°; O4-C5-C6-C7 -141°; C6-C7-S8-C9 152°", "delta_e_kj_per_mol": 3.60}
{"conformer": "4", "shape": "C1-C2-C3-O4 -122°; C2-C3-O4-C5 70°; C3-O4-C5-C6 177°; O4-C5-C6-C7 143°; C6-C7-S8-C9 -154°", "delta_e_kj_per_mol": 3.65}
{"conformer": "5", "shape": "C1-C2-C3-O4 -122°; C2-C3-O4-C5 72°; C3-O4-C5-C6 -177°; O4-C5-C6-C7 -143°; C6-C7-S8-C9 154°", "delta_e_kj_per_mol": 3.67}

C=C[C@H](OC/C=C/SC)C(C)=O

{"conformer": "1", "shape": "C1-C2-C3-O4 5°; C2-C3-O4-C5 162°; C3-O4-C5-C6 72°; O4-C5-C6-C7 -104°; C6-C7-S8-C9 -151°", "delta_e_kj_per_mol": 0.00}
{"conformer": "2", "shape": "C1-C2-C3-O4 -137°; C2-C3-O4-C5 166°; C3-O4-C5-C6 75°; O4-C5-C6-C7 -106°; C6-C7-S8-C9 -153°", "delta_e_kj_per_mol": 4.44}
{"conformer": "3", "shape": "C1-C2-C3-O4 1°; C2-C3-O4-C5 164°; C3-O4-C5-C6 166°; O4-C5-C6-C7 -7°; C6-C7-S8-C9 -150°", "delta_e_kj_per_mol": 5.96}
{"conformer": "4", "shape": "C1-C2-C3-O4 4°; C2-C3-O4-C5 164°; C3-O4-C5-C6 177°; O4-C5-C6-C7 -124°; C6-C7-S8-C9 -149°", "delta_e_kj_per_mol": 6.83}
{"conformer": "5", "shape": "C1-C2-C3-O4 4°; C2-C3-O4-C5 165°; C3-O4-C5-C6 174°; O4-C5-C6-C7 124°; C6-C7-S8-C9 150°", "delta_e_kj_per_mol": 7.20}

C=C[C@H](OC/C=C\SC)C(C)=O

{"conformer": "1", "shape": "C1-C2-C3-O4 2°; C2-C3-O4-C5 149°; C3-O4-C5-C6 71°; O4-C5-C6-C7 -104°; C6-C7-S8-C9 144°", "delta_e_kj_per_mol": 0.00}
{"conformer": "2", "shape": "C1-C2-C3-O4 1°; C2-C3-O4-C5 162°; C3-O4-C5-C6 -70°; O4-C5-C6-C7 126°; C6-C7-S8-C9 -148°", "delta_e_kj_per_mol": 2.81}
{"conformer": "3", "shape": "C1-C2-C3-O4 -138°; C2-C3-O4-C5 153°; C3-O4-C5-C6 71°; O4-C5-C6-C7 -106°; C6-C7-S8-C9 146°", "delta_e_kj_per_mol": 4.85}
{"conformer": "4", "shape": "C1-C2-C3-O4 -132°; C2-C3-O4-C5 68°; C3-O4-C5-C6 176°; O4-C5-C6-C7 143°; C6-C7-S8-C9 -155°", "delta_e_kj_per_mol": 8.51}
{"conformer": "5", "shape": "C1-C2-C3-O4 -140°; C2-C3-O4-C5 169°; C3-O4-C5-C6 176°; O4-C5-C6-C7 -135°; C6-C7-S8-C9 155°", "delta_e_kj_per_mol": 8.68}

C=C[C@H](OC/C=C/SC)[Si](C)(C)C

{"conformer": "1", "shape": "C1-C2-C3-O4 14°; C2-C3-O4-C5 80°; C3-O4-C5-C6 73°; O4-C5-C6-C7 -123°; C6-C7-S8-C9 -152°", "delta_e_kj_per_mol": 0.00}
{"conformer": "2", "shape": "C1-C2-C3-O4 15°; C2-C3-O4-C5 79°; C3-O4-C5-C6 73°; O4-C5-C6-C7 -115°; C6-C7-S8-C9 171°", "delta_e_kj_per_mol": 0.87}
{"conformer": "3", "shape": "C1-C2-C3-O4 16°; C2-C3-O4-C5 78°; C3-O4-C5-C6 -173°; O4-C5-C6-C7 0°; C6-C7-S8-C9 -147°", "delta_e_kj_per_mol": 1.85}
{"conformer": "4", "shape": "C1-C2-C3-O4 16°; C2-C3-O4-C5 79°; C3-O4-C5-C6 -176°; O4-C5-C6-C7 127°; C6-C7-S8-C9 151°", "delta_e_kj_per_mol": 3.03}
{"conformer": "5", "shape": "C1-C2-C3-O4 -137°; C2-C3-O4-C5 69°; C3-O4-C5-C6 -178°; O4-C5-C6-C7 3°; C6-C7-S8-C9 146°", "delta_e_kj_per_mol": 4.01}

C=C[C@H](OC/C=C/SC)c1ccc(Cl)cc1

{"conformer": "1", "shape": "C1-C2-C3-O4 2°; C2-C3-O4-C5 178°; C3-O4-C5-C6 -60°; O4-C5-C6-C7 117°; C6-C7-S8-C9 -165°", "delta_e_kj_per_mol": 0.00}
{"conformer": "2", "shape": "C1-C2-C3-O4 2°; C2-C3-O4-C5 174°; C3-O4-C5-C6 90°; O4-C5-C6-C7 -129°; C6-C7-S8-C9 -153°", "delta_e_kj_per_mol": 1.47}
{"conformer": "3", "shape": "C1-C2-C3-O4 137°; C2-C3-O4-C5 167°; C3-O4-C5-C6 87°; O4-C5-C6-C7 -127°; C6-C7-S8-C9 -151°", "delta_e_kj_per_mol": 2.07}
{"conformer": "4", "shape": "C1-C2-C3-O4 -120°; C2-C3-O4-C5 82°; C3-O4-C5-C6 79°; O4-C5-C6-C7 10°; C6-C7-S8-C9 154°", "delta_e_kj_per_mol": 3.15}
{"conformer": "5", "shape": "C1-C2-C3-O4 1°; C2-C3-O4-C5 170°; C3-O4-C5-C6 178°; O4-C5-C6-C7 124°; C6-C7-S8-C9 148°", "delta_e_kj_per_mol": 4.99}